# Tautomers, computed (isolated molecules, 298.15 K, ±0.7 kcal/mol)

tautomer A	tautomer B	ΔH (A to B) (kcal/mol)	ΔG (A to B) (kcal/mol)
NCC1CC(Cc2ccccc2)C(=O)O1	NCC1CC(Cc2ccccc2)=C(O)O1	24.8	23.5